**Vibrations, calculated (gas phase, harmonic)**

NCc1ccc(N)cc1, C7H10N2:

Vibrational wavenumbers, cm⁻¹: 42, 99, 227, 228, 267, 321, 395, 404, 415, 483, 554, 640, 652, 728, 768, 829, 837, 854, 881, 928, 952, 970, 1034, 1086, 1095, 1141, 1156, 1197, 1241, 1304, 1338, 1355, 1371, 1394, 1473, 1497, 1558, 1634, 1657, 1666, 1674, 3051, 3097, 3161, 3162, 3179, 3181, 3487, 3566, 3569, 3667
Zero-point energy: 102.2 kcal/mol
Entropy at 298.15 K (vibrations below 60 cm^-1 counted as 60): 379.9 J/(mol K)
Rotational constants (GHz): 4.463, 0.950, 0.840

C[C@@H](OCS(N)(=O)=O)[Si@@](C)(CC(C)(C)C)[C@@H]1CS[C@](F)(C(=O)O)O1, C13H26FNO6S2Si:

Vibrational wavenumbers, cm⁻¹: 23, 29, 35, 49, 60, 67, 75, 77, 94, 98, 112, 129, 133, 140, 156, 168, 172, 174, 187, 206, 223, 233, 241, 252, 279, 292, 298, 307, 308, 329, 338, 342, 351, 373, 379, 385, 400, 420, 433, 450, 472, 485, 505, 517, 550, 567, 574, 612, 638, 659, 681, 688, 718, 728, 759, 775, 779, 786, 824, 827, 842, 881, 900, 918, 942, 951, 959, 965, 974, 990, 994, 1000, 1031, 1037, 1048, 1058, 1079, 1102, 1130, 1142, 1144, 1148, 1169, 1194, 1211, 1218, 1242, 1258, 1278, 1284, 1292, 1300, 1312, 1318, 1349, 1360, 1400, 1400, 1404, 1410, 1415, 1424, 1426, 1443, 1463, 1468, 1484, 1487, 1488, 1492, 1493, 1494, 1507, 1515, 1516, 1526, 1593, 1815, 2981, 3006, 3008, 3018, 3021, 3026, 3028, 3028, 3030, 3037, 3085, 3087, 3093, 3095, 3099, 3101, 3104, 3104, 3109, 3117, 3120, 3124, 3159, 3516, 3649, 3772
Zero-point energy: 251.8 kcal/mol
Entropy at 298.15 K (vibrations below 60 cm^-1 counted as 60): 768.7 J/(mol K)
Rotational constants (GHz): 0.246, 0.161, 0.123

C[C@@H](OCS(N)(=O)=O)[Si@@](C)(CC(C)(C)C)[C@H]1CS[C@@](F)(C(=O)O)O1, C13H26FNO6S2Si:

Vibrational wavenumbers, cm⁻¹: 17, 27, 32, 38, 48, 58, 60, 72, 90, 97, 107, 116, 128, 134, 160, 174, 187, 196, 204, 208, 234, 244, 256, 262, 278, 287, 304, 305, 322, 335, 338, 345, 357, 383, 385, 394, 406, 407, 437, 466, 471, 487, 508, 523, 556, 563, 582, 614, 617, 650, 682, 689, 713, 728, 750, 770, 772, 777, 803, 814, 845, 860, 891, 910, 941, 949, 957, 966, 978, 988, 1001, 1005, 1032, 1040, 1046, 1064, 1095, 1103, 1135, 1141, 1150, 1155, 1162, 1195, 1202, 1216, 1235, 1275, 1286, 1290, 1295, 1299, 1304, 1314, 1349, 1351, 1373, 1401, 1404, 1414, 1422, 1425, 1426, 1444, 1460, 1467, 1473, 1477, 1484, 1488, 1490, 1492, 1509, 1514, 1515, 1522, 1596, 1824, 2989, 3010, 3019, 3022, 3032, 3034, 3038, 3039, 3042, 3046, 3058, 3093, 3098, 3100, 3101, 3105, 3109, 3118, 3118, 3122, 3127, 3128, 3131, 3515, 3650, 3762
Zero-point energy: 251.9 kcal/mol
Entropy at 298.15 K (vibrations below 60 cm^-1 counted as 60): 770.5 J/(mol K)
Rotational constants (GHz): 0.228, 0.149, 0.104

OCC[C@@H]1C[C@@H]2CCCC[C@H]2[C@@H]2CCC[C@H]2C1, C16H28O:

Vibrational wavenumbers, cm⁻¹: 37, 49, 81, 89, 128, 144, 167, 204, 226, 239, 252, 279, 296, 315, 339, 350, 365, 390, 431, 446, 465, 490, 533, 546, 560, 587, 649, 789, 806, 811, 839, 857, 865, 870, 880, 907, 928, 936, 941, 947, 971, 979, 1007, 1017, 1040, 1062, 1067, 1076, 1080, 1084, 1105, 1108, 1119, 1121, 1133, 1139, 1149, 1155, 1179, 1204, 1213, 1223, 1227, 1239, 1254, 1266, 1282, 1293, 1302, 1308, 1310, 1316, 1328, 1332, 1345, 1348, 1349, 1356, 1368, 1376, 1380, 1382, 1387, 1391, 1393, 1396, 1399, 1402, 1414, 1426, 1474, 1485, 1490, 1490, 1493, 1493, 1496, 1497, 1507, 1514, 1520, 2953, 2965, 2983, 2993, 3003, 3007, 3008, 3014, 3014, 3016, 3016, 3020, 3021, 3028, 3036, 3045, 3052, 3056, 3062, 3068, 3072, 3076, 3083, 3088, 3098, 3103, 3104, 3849
Zero-point energy: 263.2 kcal/mol
Entropy at 298.15 K (vibrations below 60 cm^-1 counted as 60): 528.7 J/(mol K)
Rotational constants (GHz): 0.490, 0.386, 0.243

OCC[C@@H]1C[C@H]2CCCC[C@H]2[C@@H]2CCC[C@H]2C1, C16H28O:

Vibrational wavenumbers, cm⁻¹: 35, 52, 79, 102, 122, 138, 165, 181, 227, 255, 261, 284, 294, 314, 323, 336, 398, 405, 420, 466, 494, 504, 556, 582, 590, 640, 671, 771, 789, 805, 826, 850, 865, 868, 886, 909, 920, 924, 942, 953, 968, 978, 989, 1002, 1023, 1049, 1059, 1072, 1077, 1085, 1095, 1108, 1110, 1119, 1125, 1141, 1145, 1163, 1182, 1199, 1217, 1223, 1242, 1249, 1260, 1266, 1273, 1284, 1301, 1303, 1304, 1315, 1326, 1331, 1339, 1346, 1348, 1350, 1363, 1368, 1371, 1380, 1387, 1388, 1394, 1400, 1408, 1414, 1422, 1454, 1483, 1486, 1488, 1490, 1494, 1495, 1495, 1502, 1507, 1516, 1534, 2975, 2984, 3001, 3008, 3010, 3013, 3017, 3018, 3021, 3024, 3026, 3031, 3041, 3043, 3046, 3048, 3050, 3054, 3056, 3064, 3067, 3072, 3077, 3079, 3086, 3091, 3105, 3858
Zero-point energy: 263.6 kcal/mol
Entropy at 298.15 K (vibrations below 60 cm^-1 counted as 60): 526.3 J/(mol K)
Rotational constants (GHz): 0.531, 0.411, 0.252

CC(=O)[C@@]1(C)CCCC[C@@H]1NS(=O)(=O)c1nnccc1CCO, C15H23N3O4S:

Vibrational wavenumbers, cm⁻¹: 16, 18, 44, 52, 71, 80, 92, 113, 127, 135, 154, 162, 180, 198, 224, 235, 249, 257, 277, 300, 319, 332, 333, 346, 367, 393, 411, 418, 452, 466, 473, 498, 505, 517, 539, 574, 595, 599, 615, 624, 645, 709, 725, 792, 805, 818, 844, 866, 868, 890, 900, 903, 952, 975, 982, 996, 1008, 1010, 1022, 1039, 1043, 1053, 1062, 1077, 1102, 1108, 1113, 1140, 1148, 1161, 1165, 1181, 1183, 1206, 1208, 1258, 1266, 1279, 1295, 1304, 1308, 1318, 1324, 1360, 1375, 1379, 1382, 1384, 1390, 1394, 1402, 1414, 1419, 1427, 1451, 1457, 1470, 1486, 1492, 1496, 1500, 1501, 1504, 1509, 1514, 1517, 1587, 1619, 1754, 3008, 3022, 3030, 3042, 3044, 3052, 3067, 3070, 3080, 3081, 3086, 3100, 3105, 3120, 3121, 3127, 3129, 3135, 3164, 3187, 3203, 3578, 3806
Zero-point energy: 240.1 kcal/mol
Entropy at 298.15 K (vibrations below 60 cm^-1 counted as 60): 657.1 J/(mol K)
Rotational constants (GHz): 0.399, 0.168, 0.145